## Reaction energies, computed (isolated molecules, 298.15 K, machine-learned potential, ±2 kJ/mol)

| reaction | type | heat of reaction (kJ/mol) | ΔG (kJ/mol) |
| --- | --- | --- | --- |
| CN(C)C1(F)CCC1 + hydrogen ([H][H]) = CCC(C)(F)N(C)C | opening of the four-membered ring with hydrogen | -137.2 | -105.4 |
| CN(C)C1(F)CCC1 + chlorine (ClCl) = CN(C)C1(F)CC(Cl)C1 + hydrogen chloride (Cl) | chlorination of a saturated carbon | -129.7 | -127.8 |
| CN(C)C1(F)CCC1 + chlorine (ClCl) = CN(CCl)C1(F)CCC1 + hydrogen chloride (Cl) | chlorination of a saturated carbon | -130.5 | -128.8 |
| CN(C)C1(F)CCC1 + hydrogen ([H][H]) = CCCC(F)N(C)C | opening of the four-membered ring with hydrogen | -127.1 | -98.0 |
| CN(C)C1(F)OCCS1 + hydrogen peroxide (OO) = CN(C)C1(F)OCCS1=O + water (O) | oxidation of the sulfur atom with hydrogen peroxide | -198.4 | -194.7 |
| CN(C)C1(F)OCCS1 + chlorine (ClCl) = CN(CCl)C1(F)OCCS1 + hydrogen chloride (Cl) | chlorination of a saturated carbon | -127.1 | -124.6 |
| CN(C)C1(F)OCCS1 + chlorine (ClCl) = CN(C)C1(F)OCC(Cl)S1 + hydrogen chloride (Cl) | chlorination of a saturated carbon | -120.3 | -117.5 |
| CN(C)C1(N)CC1 + hydrogen ([H][H]) = CN(C)C(C)(C)N | opening of the three-membered ring with hydrogen | -146.2 | -111.5 |
| CN(C)C1(N)CC1 + chlorine (ClCl) = CN(CCl)C1(N)CC1 + hydrogen chloride (Cl) | chlorination of a saturated carbon | -145.5 | -143.8 |
| CN(C)C1(N)CC1 + hydrogen ([H][H]) = CCC(N)N(C)C | opening of the three-membered ring with hydrogen | -139.1 | -107.4 |
| CN(C)C1(N)CC1 + chlorine (ClCl) = CN(C)C1(N)CC1Cl + hydrogen chloride (Cl) | chlorination of a saturated carbon | -113.4 | -111.3 |
| CN(C)C12CCC1CC2 + chlorine (ClCl) = CN(CCl)C12CCC1CC2 + hydrogen chloride (Cl) | chlorination of a saturated carbon | -145.3 | -143.6 |
| CN(C)C12CCC1CC2 + hydrogen ([H][H]) = CCC1(N(C)C)CCC1 | opening of the four-membered ring with hydrogen | -137.2 | -103.1 |
| CN(C)C12CCC1CC2 + hydrogen ([H][H]) = CCC1CCC1N(C)C | opening of the four-membered ring with hydrogen | -148.5 | -118.8 |
| CN(C)C12CCC1CC2 + chlorine (ClCl) = CN(C)C12CCC1(Cl)CC2 + hydrogen chloride (Cl) | chlorination of a saturated carbon | -142.2 | -139.1 |